Computed effects of one substituent (isolated molecules, 298.15 K, machine-learned potential, ±0.02 eV):

Bond dissociation enthalpy

substituent: molecule, product, bond dissociation enthalpy (eV)
nitrosooxy: O=NOc1ccc(-c2ccccc2)cc1, O=NOc1c[c]c(-c2ccccc2)cc1 + [H], 4.891
ethyl: CCc1ccc(-c2ccccc2)cc1, CCc1c[c]c(-c2ccccc2)cc1 + [H], 4.872
carbamoyl: NC(=O)c1ccc(-c2ccccc2)cc1, NC(=O)c1c[c]c(-c2ccccc2)cc1 + [H], 4.887
methylthio: CSc1ccc(-c2ccccc2)cc1, CSc1c[c]c(-c2ccccc2)cc1 + [H], 4.870
phosphonooxy: O=P(O)(O)Oc1ccc(-c2ccccc2)cc1, O=P(O)(O)Oc1c[c]c(-c2ccccc2)cc1 + [H], 4.890
carboxy: O=C(O)c1ccc(-c2ccccc2)cc1, O=C(O)c1c[c]c(-c2ccccc2)cc1 + [H], 4.894
ethynyl: C#Cc1ccc(-c2ccccc2)cc1, C#Cc1c[c]c(-c2ccccc2)cc1 + [H], 4.888
acetoxy: CC(=O)Oc1ccc(-c2ccccc2)cc1, CC(=O)Oc1c[c]c(-c2ccccc2)cc1 + [H], 4.889
dimethylphosphoryl: CP(C)(=O)c1ccc(-c2ccccc2)cc1, CP(C)(=O)c1c[c]c(-c2ccccc2)cc1 + [H], 4.880
peroxycarboxy: O=C(OO)c1ccc(-c2ccccc2)cc1, O=C(OO)c1c[c]c(-c2ccccc2)cc1 + [H], 4.902
azidocarbonyl: [N-]=[N+]=NC(=O)c1ccc(-c2ccccc2)cc1, [N-]=[N+]=NC(=O)c1c[c]c(-c2ccccc2)cc1 + [H], 4.897
nitroamino: O=[N+]([O-])Nc1ccc(-c2ccccc2)cc1, O=[N+]([O-])Nc1c[c]c(-c2ccccc2)cc1 + [H], 4.901

substituent: molecule, product, bond dissociation enthalpy (eV)
carbamoyl: NC(=O)c1ccc(N)cn1, NC(=O)c1c[c]c(N)cn1 + [H], 4.892
tert-butyl: CC(C)(C)c1ccc(N)cn1, CC(C)(C)c1c[c]c(N)cn1 + [H], 4.865
cyclopropyl: Nc1ccc(C2CC2)nc1, Nc1[c]cc(C2CC2)nc1 + [H], 4.873
vinyl: C=Cc1ccc(N)cn1, C=Cc1c[c]c(N)cn1 + [H], 4.881
amino: Nc1ccc(N)nc1, Nc1[c]cc(N)nc1 + [H], 4.880
methylthio: CSc1ccc(N)cn1, CSc1c[c]c(N)cn1 + [H], 4.881
cyano: N#Cc1ccc(N)cn1, N#Cc1c[c]c(N)cn1 + [H], 4.919
bromo: Nc1ccc(Br)nc1, Nc1[c]cc(Br)nc1 + [H], 4.896
dimethylamino: CN(C)c1ccc(N)cn1, CN(C)c1c[c]c(N)cn1 + [H], 4.868
formyl: Nc1ccc(C=O)nc1, Nc1[c]cc(C=O)nc1 + [H], 4.890
H: Nc1cccnc1, Nc1[c]ccnc1 + [H], 4.878
methoxycarbonyl: COC(=O)c1ccc(N)cn1, COC(=O)c1c[c]c(N)cn1 + [H], 4.896

Proton affinity

substituent: molecule, product, proton affinity (eV)
carbamoyl: NC(=O)c1ccc(C=O)nc1, NC(=O)c1ccc(C=O)[nH+]c1, 9.361
tert-butyl: CC(C)(C)c1ccc(C=O)nc1, CC(C)(C)c1ccc(C=O)[nH+]c1, 9.707
cyano: N#Cc1ccc(C=O)nc1, N#Cc1ccc(C=O)[nH+]c1, 8.911
mercapto: O=Cc1ccc(S)cn1, O=Cc1ccc(S)c[nH+]1, 9.408
acetyl: CC(=O)c1ccc(C=O)nc1, CC(=O)c1ccc(C=O)[nH+]c1, 9.352
aminomethyl: NCc1ccc(C=O)nc1, NCc1ccc(C=O)[nH+]c1, 9.711
carboxy: O=Cc1ccc(C(=O)O)cn1, O=Cc1ccc(C(=O)O)c[nH+]1, 9.285
methoxycarbonyl: COC(=O)c1ccc(C=O)nc1, COC(=O)c1ccc(C=O)[nH+]c1, 9.400
formyl: O=Cc1ccc(C=O)nc1, O=Cc1ccc(C=O)[nH+]c1, 9.200
methyl: Cc1ccc(C=O)nc1, Cc1ccc(C=O)[nH+]c1, 9.577
bromo: O=Cc1ccc(Br)cn1, O=Cc1ccc(Br)c[nH+]1, 9.249
chloro: O=Cc1ccc(Cl)cn1, O=Cc1ccc(Cl)c[nH+]1, 9.222